Bond strengths of CC(=O)Oc1ccsc1, computed (isolated molecules, 298.15 K, ±2 kJ/mol)

| bond | radicals formed | bond dissociation enthalpy (kJ/mol) |
| --- | --- | --- |
| C-O | C[C]=O + [O]c1ccsc1 | 304 |
| C-C | [CH3] + O=[C]Oc1ccsc1 | 394 |
| C-H | [CH2]C(=O)Oc1ccsc1 + [H] | 411 |
| C-O | CC([O])=O + [c]1ccsc1 | 422 |
| C-H | CC(=O)Oc1[c]csc1 + [H] | 488 |
| C-H | CC(=O)Oc1c[c]sc1 + [H] | 494 |
| C-H | CC(=O)Oc1[c]scc1 + [H] | 494 |